Calculated positions (Å) and forces (eV/Å, ±0.009), a distorted molecule. Atoms in the order of the SMILES, hydrogens last

FC(F)(F)Oc1cc(-c2ccncc2)n[nH]1

Energy above the relaxed shape: 0.331 eV

{"atoms": ["F", "C", "F", "F", "O", "C", "C", "C", "C", "C", "C", "N", "C", "C", "N", "N", "H", "H", "H", "H", "H", "H"],
 "positions": [[3.09, -1.686, 2.022], [2.649, -0.877, 2.977], [3.558, -0.793, 3.923], [1.546, -1.415, 3.485], [2.436, 0.383, 2.518], [1.522, 0.535, 1.514], [0.698, -0.307, 0.818], [0.028, 0.563, -0.079], [-0.982, 0.212, -1.082], [-1.559, 1.188, -1.894], [-2.51, 0.806, -2.828], [-2.921, -0.453, -3.008], [-2.363, -1.38, -2.226], [-1.403, -1.103, -1.261], [0.419, 1.825, 0.069], [1.374, 1.849, 1.078], [0.595, -1.369, 0.935], [-1.267, 2.223, -1.792], [-2.97, 1.55, -3.467], [-2.701, -2.397, -2.378], [-0.998, -1.908, -0.664], [1.792, 2.622, 1.363]],
 "forces": [[0.009, -0.032, -0.026], [0.015, 0.031, 0.061], [0.013, -0.016, 0.014], [0.001, -0.002, -0.009], [-0.016, -0.223, 0.035], [0.337, 1.755, -0.013], [0.306, 0.377, 0.245], [0.412, 0.555, 0.31], [-0.015, 0.074, -0.015], [-0.012, -0.013, -0.008], [0.003, 0.044, -0.006], [0.014, -0.045, 0.016], [-0.043, 0.014, -0.03], [0.049, -0.001, 0.042], [0.571, 0.801, 0.439], [-3.795, -7.33, -2.502], [0.035, 0.011, 0.034], [0.009, 0.003, 0.004], [0.012, -0.018, 0.017], [0.006, 0.007, 0.001], [-0.005, 0.002, -0.008], [2.092, 4.008, 1.398]]}